## Computed electron affinities of radicals (gas phase, 298.15 K, machine-learned potential, ±0.02 eV)

{"radical": "COc1ccc2cccc(C[NH])c2c1", "anion": "COc1ccc2cccc(C[NH-])c2c1", "electron_affinity_ev": 1.193}
{"radical": "[CH2]C(=O)CC1OCOO1", "anion": "[CH2-]C(=O)CC1OCOO1", "electron_affinity_ev": 2.142}
{"radical": "N#C[CH]C(=C=O)C=O", "anion": "N#C[CH-]C(=C=O)C=O", "electron_affinity_ev": 2.210}
{"radical": "CC(=O)[CH]C1OCOO1", "anion": "CC(=O)[CH-]C1OCOO1", "electron_affinity_ev": 2.382}
{"radical": "CS(=O)(=O)[CH]NS(=O)(=O)c1cccc(C=O)c1", "anion": "CS(=O)(=O)[CH-]NS(=O)(=O)c1cccc(C=O)c1", "electron_affinity_ev": 2.639}
{"radical": "[CH2]S(=O)(=O)CNS(=O)(=O)c1cccc(C=O)c1", "anion": "[CH2-]S(=O)(=O)CNS(=O)(=O)c1cccc(C=O)c1", "electron_affinity_ev": 3.017}
{"radical": "O=C(O)[N]c1ccncc1", "anion": "O=C(O)[N-]c1ccncc1", "electron_affinity_ev": 3.365}
{"radical": "[O]C(=O)Nc1ccncc1", "anion": "O=C([O-])Nc1ccncc1", "electron_affinity_ev": 4.102}
{"radical": "CS(=O)(=O)C[N]S(=O)(=O)c1cccc(C=O)c1", "anion": "CS(=O)(=O)C[N-]S(=O)(=O)c1cccc(C=O)c1", "electron_affinity_ev": 4.176}